# Conformers (computed, gas phase, atoms numbered as in the SMILES, hydrogens last, from a machine-learned potential, ±0.1 kcal/mol)

## COC(=O)[C@H]1CSC[C@]2(S(N)(=O)=O)C[C@](NN)(N(C)C)OC[C@@H]12

| conformer | shape | ΔE (kcal/mol) |
| --- | --- | --- |
| 1 | C1-O2-C3-O4 6°; O2-C3-C5-C6 29°; C8-C9-S10-N11 175°; C9-S10-N11-H32 -76°; C14-C15-N16-N17 163°; hydrogen bond N11-H···O4 2.03 Å | 0.00 |
| 2 | C1-O2-C3-O4 5°; O2-C3-C5-C6 24°; C8-C9-S10-N11 -58°; C9-S10-N11-H32 118°; C14-C15-N16-N17 173°; hydrogen bond N16-H···O13 1.96 Å | 1.60 |
| 3 | C1-O2-C3-O4 -7°; O2-C3-C5-C6 174°; C8-C9-S10-N11 -79°; C9-S10-N11-H32 -81°; C14-C15-N16-N17 -55°; hydrogen bond N16-H···O12 1.95 Å; hydrogen bond N17-H···N18 2.25 Å | 2.29 |
| 4 | C1-O2-C3-O4 -2°; O2-C3-C5-C6 -154°; C8-C9-S10-N11 180°; C9-S10-N11-H32 -94°; C14-C15-N16-N17 170°; hydrogen bond N17-H···O21 2.25 Å | 3.27 |
| 5 | C1-O2-C3-O4 5°; O2-C3-C5-C6 25°; C8-C9-S10-N11 -58°; C9-S10-N11-H32 -115°; C14-C15-N16-N17 171°; hydrogen bond N16-H···O13 1.94 Å | 5.02 |

## COC(=O)[C@H]1CSC[C@]2(S(N)(=O)=O)C[C@@](NN)(N(C)C)OC[C@H]12

| conformer | shape | ΔE (kcal/mol) |
| --- | --- | --- |
| 1 | C1-O2-C3-O4 1°; O2-C3-C5-C6 75°; C8-C9-S10-N11 -36°; C9-S10-N11-H32 95°; C14-C15-N16-N17 71° | 0.00 |
| 2 | C1-O2-C3-O4 -1°; O2-C3-C5-C6 -72°; C8-C9-S10-N11 -38°; C9-S10-N11-H32 97°; C14-C15-N16-N17 176°; hydrogen bond N17-H···N18 2.26 Å | 0.48 |
| 3 | C1-O2-C3-O4 0°; O2-C3-C5-C6 95°; C8-C9-S10-N11 73°; C9-S10-N11-H32 142°; C14-C15-N16-N17 52° | 1.62 |
| 4 | C1-O2-C3-O4 0°; O2-C3-C5-C6 -72°; C8-C9-S10-N11 73°; C9-S10-N11-H32 146°; C14-C15-N16-N17 50° | 3.65 |
| 5 | C1-O2-C3-O4 1°; O2-C3-C5-C6 98°; C8-C9-S10-N11 73°; C9-S10-N11-H32 144°; C14-C15-N16-N17 -65° | 3.74 |

## COC(=O)[C@H]1CSCC[C@H]1[C@H](C)C1C[C@H]2CCCCCC[C@@H]2C1

| conformer | shape | ΔE (kcal/mol) |
| --- | --- | --- |
| 1 | C1-O2-C3-O4 2°; O2-C3-C5-C6 52°; C9-C10-C11-C12 -69°; C10-C11-C13-C14 65°; C3 on C5 axial; C11 on C10 equatorial | 0.00 |
| 2 | C1-O2-C3-O4 2°; O2-C3-C5-C6 72°; C9-C10-C11-C12 66°; C10-C11-C13-C14 -168°; C3 on C5 axial; C11 on C10 equatorial | 1.84 |
| 3 | C1-O2-C3-O4 0°; O2-C3-C5-C6 -60°; C9-C10-C11-C12 43°; C10-C11-C13-C14 -63°; C3 on C5 axial; C11 on C10 equatorial | 2.31 |
| 4 | C1-O2-C3-O4 -1°; O2-C3-C5-C6 150°; C9-C10-C11-C12 -55°; C10-C11-C13-C14 179° | 4.04 |
| 5 | C1-O2-C3-O4 0°; O2-C3-C5-C6 29°; C9-C10-C11-C12 -60°; C10-C11-C13-C14 57° | 4.51 |

## COC(=O)[C@H]1CSCC[C@H]1[C@H](C)[C@@H]1C[C@@H]2CCCCCC[C@@H]2C1

| conformer | shape | ΔE (kcal/mol) |
| --- | --- | --- |
| 1 | C1-O2-C3-O4 0°; O2-C3-C5-C6 -127°; C9-C10-C11-C12 -67°; C10-C11-C13-C14 -86°; C3 on C5 axial; C11 on C10 equatorial | 0.00 |
| 2 | C1-O2-C3-O4 2°; O2-C3-C5-C6 4°; C9-C10-C11-C12 -53°; C10-C11-C13-C14 -166°; C3 on C5 equatorial; C11 on C10 axial | 0.05 |
| 3 | C1-O2-C3-O4 0°; O2-C3-C5-C6 -88°; C9-C10-C11-C12 67°; C10-C11-C13-C14 -51°; C3 on C5 axial; C11 on C10 equatorial | 0.24 |
| 4 | C1-O2-C3-O4 -3°; O2-C3-C5-C6 167°; C9-C10-C11-C12 58°; C10-C11-C13-C14 -49°; C3 on C5 equatorial; C11 on C10 axial | 0.66 |
| 5 | C1-O2-C3-O4 -2°; O2-C3-C5-C6 -123°; C9-C10-C11-C12 -66°; C10-C11-C13-C14 -172°; C3 on C5 axial; C11 on C10 equatorial | 3.10 |

## COC(=O)[C@H]1CSCC[C@H]1N(C)c1ccc(/C=N\OCCO)cc1

| conformer | shape | ΔE (kcal/mol) |
| --- | --- | --- |
| 1 | C1-O2-C3-O4 2°; O2-C3-C5-C6 52°; C9-C10-N11-C12 32°; C10-N11-C13-C14 15°; C15-C16-C17-N18 10°; C3 on C5 axial; N11 on C10 equatorial | 0.00 |
| 2 | C1-O2-C3-O4 1°; O2-C3-C5-C6 62°; C9-C10-N11-C12 -146°; C10-N11-C13-C14 65°; C15-C16-C17-N18 -177°; C3 on C5 axial; N11 on C10 equatorial; hydrogen bond O22-H···N18 2.06 Å | 0.54 |
| 3 | C1-O2-C3-O4 -5°; O2-C3-C5-C6 160°; C9-C10-N11-C12 66°; C10-N11-C13-C14 34°; C15-C16-C17-N18 -174° | 1.21 |
| 4 | C1-O2-C3-O4 1°; O2-C3-C5-C6 -99°; C9-C10-N11-C12 -65°; C10-N11-C13-C14 92°; C15-C16-C17-N18 -178°; C3 on C5 axial; N11 on C10 equatorial; hydrogen bond O22-H···N18 2.07 Å | 3.00 |
| 5 | C1-O2-C3-O4 -2°; O2-C3-C5-C6 172°; C9-C10-N11-C12 -54°; C10-N11-C13-C14 -127°; C15-C16-C17-N18 -3°; C3 on C5 equatorial; N11 on C10 axial | 3.66 |

## COC(=O)[C@H]1CSCC[C@@H]1N(C)c1ccc(/C=N/OCCO)cc1

| conformer | shape | ΔE (kcal/mol) |
| --- | --- | --- |
| 1 | C1-O2-C3-O4 -5°; O2-C3-C5-C6 145°; C9-C10-N11-C12 -64°; C10-N11-C13-C14 164°; C15-C16-C17-N18 -176°; C3 on C5 equatorial; N11 on C10 equatorial; hydrogen bond O22-H···N18 2.07 Å | 0.00 |
| 2 | C1-O2-C3-O4 3°; O2-C3-C5-C6 -65°; C9-C10-N11-C12 -55°; C10-N11-C13-C14 -140°; C15-C16-C17-N18 4°; C3 on C5 equatorial; N11 on C10 equatorial; hydrogen bond O22-H···N18 2.06 Å | 0.13 |
| 3 | C1-O2-C3-O4 6°; O2-C3-C5-C6 -57°; C9-C10-N11-C12 -72°; C10-N11-C13-C14 -42°; C15-C16-C17-N18 2°; C3 on C5 equatorial; N11 on C10 equatorial | 2.66 |
| 4 | C1-O2-C3-O4 6°; O2-C3-C5-C6 -58°; C9-C10-N11-C12 -73°; C10-N11-C13-C14 -39°; C15-C16-C17-N18 -177°; C3 on C5 equatorial; N11 on C10 equatorial | 3.00 |
| 5 | C1-O2-C3-O4 -1°; O2-C3-C5-C6 -153°; C9-C10-N11-C12 47°; C10-N11-C13-C14 156°; C15-C16-C17-N18 -178°; C3 on C5 axial; N11 on C10 axial | 5.92 |